## Calculated proton affinities (gas phase, 298.15 K, ±2 kJ/mol)

### CC(C)OC(=O)CS

ion formed	atom	proton affinity (kJ/mol)
CC(C)OC(=[OH+])CS	O	833.8
CC(C)[OH+]C(=O)CS	O	778.8

### CC(C)OC(=O)CS(C)(=O)=O

ion formed	atom	proton affinity (kJ/mol)
CC(C)OC(=[OH+])CS(C)(=O)=O	O	850.2
CC(C)OC(=O)CS(C)(=O)=[OH+]	O	843.0
CC(C)[OH+]C(=O)CS(C)(=O)=O	O	799.9